Enthalpies of isomers, calculated (gas phase, 298.15 K, ±0.015 eV)

C14H18ClN5O4:

isomer	enthalpy above the lowest of these (eV)
CO[C@@H]1Oc2cnnnc2CC[C@@]1(C=O)/C=N/[C@]1(C)NC[C@H](Cl)O1	0.000
CO[C@@H]1Oc2cnnnc2CC[C@@]1(C=O)/C=N/[C@]1(C)NC[C@@H](Cl)O1	0.021
CO[C@@H]1Oc2cnnnc2CC[C@@]1(C=O)/C=N\[C@@]1(C)NC[C@H](Cl)O1	0.436

C14H18BrNO3S2:

isomer	enthalpy above the lowest of these (eV)
CO[C@@H]1C[C@@]2([C@H](C)c3nscc3Br)[C@H](CC[C@H]2C(=O)O)S1	0.000
CO[C@@H]1C[C@]2([C@@H](C)c3nscc3Br)[C@@H](CC[C@H]2C(=O)O)S1	0.166
CO[C@@H]1C[C@]2([C@@H](C)c3nscc3Br)[C@H](CC[C@@H]2C(=O)O)S1	0.519
CO[C@@H]1C[C@@]2([C@H](C)c3nscc3Br)[C@@H](CC[C@H]2C(=O)O)S1	0.540

C10H11FO2S:

isomer	enthalpy above the lowest of these (eV)
CSc1cc([C@@H](O)F)ccc1C(C)=O	0.000
CS(=O)(=O)c1cccc(/C=C/CF)c1	0.844